## Geometry, calculated (isolated molecules, Å, at the energy minimum)

20
C7H9ClF2S
F -0.3355 4.1825 -0.8631
H 1.8709 -0.9702 1.6097
F -2.2844 3.6020 -0.0705
H -1.0703 -1.2645 0.8438
C -1.0000 3.1793 -0.2221
C 0.6477 -2.5798 -0.9693
S 1.0567 0.8700 0.4500
Cl -0.1758 -2.8934 2.2892
C -0.1833 0.8921 -0.7828
H 0.9991 -3.1037 -1.8459
H -0.5582 3.0624 0.7661
C -0.2414 -1.2694 1.5470
H -0.2268 0.0084 -1.4082
C -0.9830 1.9334 -1.0311
H 2.4436 -1.5422 -0.7029
C 1.0683 -0.9141 0.8717
C 1.4424 -1.7223 -0.3312
H -0.3522 -2.8074 -0.6280
H -1.6663 1.9037 -1.8690
H -0.4515 -0.5668 2.3465
SMILES: C=C[C@H](CCl)S/C=C\C(F)F

17
C6H8Cl2S
Cl 1.7031 -2.5762 -0.8406
C -1.1949 0.9092 0.9498
H 2.3022 -0.1339 0.5835
H -0.3020 -1.5360 -0.1760
C -2.2352 0.6604 1.7441
C 0.5128 0.3197 -2.1282
C 1.2667 -0.1014 0.2382
H -2.1424 0.3244 2.7653
H 0.4978 0.9608 -2.9973
H 1.7211 1.6204 -1.0235
H 0.7338 -1.9450 1.1981
C 0.7160 -1.5122 0.2036
H -1.3292 1.2333 -0.0746
Cl -3.8601 0.8878 1.2169
H -0.0183 -0.6190 -2.2001
C 1.1918 0.6756 -1.0390
S 0.4366 0.8321 1.5798
SMILES: C=C[C@H](CCl)S/C=C/Cl

17
C6H8Cl2S
H -0.4141 3.0839 2.0355
C -1.0609 -1.0891 -0.6191
Cl 0.3960 4.2471 0.1210
H 2.3453 -0.4022 -0.7164
C 0.2391 -0.5304 -1.1058
H -0.5871 0.8435 1.0889
Cl 1.8353 -2.6828 -0.5427
H -1.9119 -0.8592 -1.2484
H -0.4214 -2.0518 1.1558
C -1.2406 -1.7820 0.5044
C -0.2164 1.6586 0.4806
H 0.3719 -0.7942 -2.1572
H 1.3803 -0.7518 0.7241
C -0.1356 2.8765 1.0156
H -2.2260 -2.1231 0.7853
C 1.4822 -0.9413 -0.3413
S 0.1640 1.2982 -1.1804
SMILES: C=C[C@H](CCl)S/C=C\Cl

29
C12H14ClNS
H 0.1291 -1.5499 -0.8215
H -0.5080 -5.6351 2.5797
C 2.4787 2.5849 -1.9832
C -0.6265 4.3776 -1.5868
H 3.1903 1.9975 -1.4109
H 0.3290 -5.7452 1.1479
H 2.3771 2.1637 -2.9804
C -0.1904 -1.9594 0.1258
H -0.4742 4.7463 -0.5809
C 1.1337 2.6453 -1.2776
S 0.6655 0.8913 -1.0256
C 0.1452 -3.2720 0.4233
H 1.2603 3.1033 -0.2964
C -0.7550 1.1171 -0.0322
C -1.0618 -3.1129 2.4910
H -2.0078 -1.2407 2.8773
H -2.2001 0.5494 1.3153
C 0.0968 3.3676 -2.0670
H -1.1889 2.1063 -0.1042
H -1.3762 4.8674 -2.1906
N 0.1105 -5.1650 1.9403
C -0.9588 -1.1886 1.0056
H 0.7401 -3.8449 -0.2765
C -1.3972 -1.8053 2.1843
C -0.2799 -3.8663 1.6121
H -0.0629 3.0085 -3.0781
H -1.4047 -3.5572 3.4166
C -1.3364 0.2005 0.7603
Cl 3.1725 4.2161 -2.1677
SMILES: C=C[C@H](CCl)S/C=C\c1ccc(N)cc1

27
C12H13ClS
H 3.0940 -0.0755 2.6659
H -1.8576 4.9469 -2.2810
H 1.8598 -4.3791 1.2489
C -2.2980 1.5916 -2.1132
C -0.4679 3.5526 -1.4166
C -2.5673 2.9236 -2.4041
C 2.1677 -0.6142 2.5306
S 0.3484 -2.3992 -0.2107
H 1.2901 -0.2395 3.0411
H -3.4873 3.1887 -2.9056
H -3.0111 0.8251 -2.3879
C -1.6542 3.9104 -2.0532
H 0.7384 1.9612 -0.6574
H 0.0432 -2.0971 2.1584
H 0.2542 4.3131 -1.1544
H 0.1232 -4.5216 1.5892
C -0.8953 -0.1972 -1.1655
H 2.9933 -2.0785 1.2688
C 0.0710 -0.6832 -0.3733
C -1.1166 1.2197 -1.4649
H 0.7702 -0.0419 0.1497
C 1.0306 -3.9731 1.8234
Cl 1.3899 -4.2621 3.5448
H -1.5854 -0.8939 -1.6289
C -0.1987 2.2225 -1.1296
C 2.1083 -1.7108 1.7770
C 0.8572 -2.4886 1.5483
SMILES: C=C[C@H](CCl)S/C=C/c1ccccc1

27
C12H13ClS
C -0.6518 -0.4221 -2.3868
H 2.9168 -1.3135 3.9675
S 1.5108 0.2618 -0.1357
C -1.4309 -0.7719 -1.2790
C -1.2517 -0.0445 -3.5828
H 3.0788 1.5589 0.9834
H 3.6472 -0.7074 1.7474
H -3.0985 0.2799 -4.6283
H 0.4256 -0.4729 -2.3306
C -2.8248 -0.7632 -1.4177
C -0.8669 -1.1524 0.0165
H -4.5009 -0.3723 -2.6910
C -2.6363 -0.0144 -3.6969
H 1.6702 0.0453 3.9710
H 0.5569 -1.1573 1.5538
H -0.6330 0.2190 -4.4290
H 0.8400 2.5450 1.3410
H -3.4389 -1.0503 -0.5740
C 2.4477 -0.4919 3.4463
C -3.4232 -0.3813 -2.6091
C 1.2612 1.8533 2.0625
C 2.2697 0.9462 1.3860
C 2.8507 -0.1489 2.2237
H -1.4904 -1.8000 0.6227
H 0.4567 1.2859 2.5225
Cl 2.0183 2.8468 3.3438
C 0.2968 -0.7777 0.5729
SMILES: C=C[C@H](CCl)S/C=C\c1ccccc1